Calculated bonds broken and formed (isolated molecules, 298.15 K, bond dissociation enthalpies in kJ/mol, machine-learned potential, ±2 kJ/mol):

C=CC=C(C=O)CN + Br → C=CC=C(Br)C=O + CN; broken C-C in C=CC=C(C=O)CN 406, Br-H in Br 365; formed C-Br in C=CC=C(Br)C=O 343, C-H in CN 388; ΔH 771 - 731 = 40 kJ/mol

O=C1CCC(C2CO2)N1 + Br → O=C1CCC(Br)N1 + C1CO1; broken C-C in O=C1CCC(C2CO2)N1 379, Br-H in Br 365; formed C-Br in O=C1CCC(Br)N1 281, C-H in C1CO1 435; ΔH 744 - 716 = 28 kJ/mol